Conformers, computed (gas phase, atoms numbered as in the SMILES, hydrogens last, ±0.1 kcal/mol)

**CCCOC(=O)CO**

conformer  shape                                                                                                                     energy above the lowest (kcal/mol)
1          C1-C2-C3-O4 64°; C2-C3-O4-C5 -177°; C3-O4-C5-O6 0°; O4-C5-C7-O8 -180°; C5-C7-O8-H18 -1°; hydrogen bond O8-H···O6 2.07 Å   0.00
2          C1-C2-C3-O4 178°; C2-C3-O4-C5 85°; C3-O4-C5-O6 2°; O4-C5-C7-O8 -178°; C5-C7-O8-H18 -1°; hydrogen bond O8-H···O6 2.07 Å    0.09
3          C1-C2-C3-O4 180°; C2-C3-O4-C5 -178°; C3-O4-C5-O6 0°; O4-C5-C7-O8 -179°; C5-C7-O8-H18 -2°; hydrogen bond O8-H···O6 2.07 Å  0.12
4          C1-C2-C3-O4 -61°; C2-C3-O4-C5 -83°; C3-O4-C5-O6 -1°; O4-C5-C7-O8 179°; C5-C7-O8-H18 1°; hydrogen bond O8-H···O6 2.07 Å    0.16
5          C1-C2-C3-O4 -65°; C2-C3-O4-C5 105°; C3-O4-C5-O6 1°; O4-C5-C7-O8 180°; C5-C7-O8-H18 1°; hydrogen bond O8-H···O6 2.07 Å     0.41

**CCCOC(=O)CP(=O)(OC)OC**

conformer  shape                                                                                   energy above the lowest (kcal/mol)
1          C1-C2-C3-O4 57°; C2-C3-O4-C5 80°; C3-O4-C5-O6 5°; O4-C5-C7-P8 103°; C5-C7-P8-O9 -48°    0.00
2          C1-C2-C3-O4 178°; C2-C3-O4-C5 84°; C3-O4-C5-O6 5°; O4-C5-C7-P8 111°; C5-C7-P8-O9 -48°   0.72
3          C1-C2-C3-O4 178°; C2-C3-O4-C5 81°; C3-O4-C5-O6 5°; O4-C5-C7-P8 106°; C5-C7-P8-O9 -48°   0.73
4          C1-C2-C3-O4 -64°; C2-C3-O4-C5 106°; C3-O4-C5-O6 3°; O4-C5-C7-P8 58°; C5-C7-P8-O9 42°    1.03
5          C1-C2-C3-O4 -64°; C2-C3-O4-C5 177°; C3-O4-C5-O6 2°; O4-C5-C7-P8 86°; C5-C7-P8-O9 -175°  1.76

**CCCOC(=O)Cc1ccccc1**

conformer  shape                                                                                    energy above the lowest (kcal/mol)
1          C1-C2-C3-O4 -58°; C2-C3-O4-C5 -79°; C3-O4-C5-O6 -6°; O4-C5-C7-C8 -75°; C5-C7-C8-C9 100°  0.00
2          C1-C2-C3-O4 -65°; C2-C3-O4-C5 173°; C3-O4-C5-O6 3°; O4-C5-C7-C8 77°; C5-C7-C8-C9 82°     0.41
3          C1-C2-C3-O4 178°; C2-C3-O4-C5 81°; C3-O4-C5-O6 4°; O4-C5-C7-C8 85°; C5-C7-C8-C9 78°      0.54
4          C1-C2-C3-O4 64°; C2-C3-O4-C5 -180°; C3-O4-C5-O6 2°; O4-C5-C7-C8 86°; C5-C7-C8-C9 82°     0.68

**CCOC(=O)CB(O)O**

conformer  shape                                                                                                                     energy above the lowest (kcal/mol)
1          C1-C2-O3-C4 179°; C2-O3-C4-O5 0°; O3-C4-C6-B7 149°; C4-C6-B7-O8 20°; C6-B7-O8-H17 -2°; hydrogen bond O8-H···O5 1.91 Å     0.00
2          C1-C2-O3-C4 83°; C2-O3-C4-O5 1°; O3-C4-C6-B7 145°; C4-C6-B7-O8 -159°; C6-B7-O8-H17 -177°; hydrogen bond O9-H···O5 1.92 Å  0.16
3          C1-C2-O3-C4 83°; C2-O3-C4-O5 1°; O3-C4-C6-B7 138°; C4-C6-B7-O8 26°; C6-B7-O8-H17 -3°; hydrogen bond O8-H···O5 1.95 Å      2.98
4          C1-C2-O3-C4 -82°; C2-O3-C4-O5 -1°; O3-C4-C6-B7 60°; C4-C6-B7-O8 144°; C6-B7-O8-H17 -4°                                    4.66

**CCOC(=O)CC**

conformer  shape                                                energy above the lowest (kcal/mol)
1          C1-C2-O3-C4 180°; C2-O3-C4-O5 0°; O3-C4-C6-C7 180°   0.00
2          C1-C2-O3-C4 -83°; C2-O3-C4-O5 -1°; O3-C4-C6-C7 178°  0.09
3          C1-C2-O3-C4 82°; C2-O3-C4-O5 2°; O3-C4-C6-C7 82°     0.85
4          C1-C2-O3-C4 179°; C2-O3-C4-O5 0°; O3-C4-C6-C7 78°    0.85
5          C1-C2-O3-C4 83°; C2-O3-C4-O5 0°; O3-C4-C6-C7 -76°    0.94

**CCOC(=O)CC#N**

conformer  shape                                                  energy above the lowest (kcal/mol)
1          C1-C2-O3-C4 179°; C2-O3-C4-O5 0°; O3-C4-C6-C7 27°      0.00
2          C1-C2-O3-C4 82°; C2-O3-C4-O5 2°; O3-C4-C6-C7 45°       0.12
3          C1-C2-O3-C4 179°; C2-O3-C4-O5 0°; O3-C4-C6-C7 -180°    0.23
4          C1-C2-O3-C4 83°; C2-O3-C4-O5 1°; O3-C4-C6-C7 -179°     0.28
5          C1-C2-O3-C4 -180°; C2-O3-C4-O5 -176°; O3-C4-C6-C7 70°  7.57